Conformers of N=C(O)CC(N)=O (calculated, isolated molecules, atoms numbered as in the SMILES, hydrogens last, from a machine-learned potential, ±0.4 kJ/mol):

{"conformer": "1", "shape": "N1-C2-O3-H9 1°; N1-C2-C4-C5 -109°; C2-C4-C5-N6 -48°; C4-C5-N6-H12 178°", "delta_e_kj_per_mol": 0.0}
{"conformer": "2", "shape": "N1-C2-O3-H9 1°; N1-C2-C4-C5 16°; C2-C4-C5-N6 145°; C4-C5-N6-H12 -1°; hydrogen bond N1-H···O7 2.07 Å", "delta_e_kj_per_mol": 1.4}
{"conformer": "3", "shape": "N1-C2-O3-H9 180°; N1-C2-C4-C5 0°; C2-C4-C5-N6 -2°; C4-C5-N6-H12 179°; hydrogen bond N6-H···N1 1.94 Å", "delta_e_kj_per_mol": 5.8}
{"conformer": "4", "shape": "N1-C2-O3-H9 -1°; N1-C2-C4-C5 -9°; C2-C4-C5-N6 17°; C4-C5-N6-H12 -177°; hydrogen bond N6-H···N1 1.97 Å", "delta_e_kj_per_mol": 6.6}